# Geometry, calculated (isolated molecules, Å, at the energy minimum)

32
C10H15N3O2S2
H 4.2724 -2.3764 -1.7786
H 6.1711 1.3712 -2.4228
H -0.9444 -0.6198 1.9472
S -1.9126 1.3788 2.7386
H -1.7356 -2.1521 0.0553
H 4.6362 0.0223 0.1529
H -0.5722 0.7203 0.8672
H -3.8983 0.6857 -0.8839
H -4.4818 1.6640 1.3231
N 5.2666 -0.1291 -1.7993
N 0.6539 -2.1177 0.3175
H -1.8066 3.1200 1.0979
O 1.8042 -1.2791 -1.3768
C 0.5942 -1.4538 -0.7891
C -2.5099 -0.1687 0.5174
H -4.0951 2.9091 0.1395
C -2.0843 -1.2609 -0.4623
N 2.0138 -2.4231 0.4997
H -3.0339 3.4031 2.3319
C -3.6722 2.0922 0.7285
H 4.5469 -2.5805 -0.0393
O 5.7759 1.1525 -1.5762
C -1.3710 0.2454 1.4420
C -3.1086 1.0321 -0.2125
C -2.6130 2.6512 1.6660
S -0.7666 -0.7836 -1.6239
C 2.6361 -1.9194 -0.5061
C 4.0915 -1.9430 -0.7960
H -2.9235 -1.5340 -1.1017
H -3.2924 -0.6175 1.1389
H -2.3340 1.4842 -0.8407
C 4.6933 -0.5735 -0.7544

Structure: O/N=C/Cc1nnc(SC[C@@H]2CCCSC2)o1

32
C10H15N3O2S2
H -2.0194 -1.3351 2.0476
H -3.5677 0.5677 1.7381
C 4.5346 1.9365 -0.7261
N 5.9308 3.6422 -1.7940
C -3.2933 -3.2361 0.4544
H -1.2496 0.9429 1.2220
C -2.2510 -2.1857 0.0852
C -1.1792 0.0385 0.6203
H 5.0565 1.9542 0.2330
C -3.5870 -0.2825 1.0565
H -3.2318 -4.0653 -0.2539
S -4.9252 -1.3438 1.6367
H 3.9466 3.8516 -1.7406
H -2.4488 -1.8193 -0.9284
H -1.2853 0.3167 -0.4275
H 7.7274 3.1686 -1.6839
C 1.3699 0.6497 0.1410
C 3.0894 1.6928 -0.5075
C -4.7079 -2.6793 0.4414
N 0.9350 1.7386 -0.3996
H -5.4354 -3.4417 0.7156
H -4.9671 -2.3108 -0.5534
N 2.0848 2.4263 -0.8296
C -2.2322 -0.9862 1.0322
H -1.2638 -2.6494 0.0603
O 6.9243 2.7422 -1.3778
O 2.7237 0.5384 0.1184
H -3.8306 0.0942 0.0596
S 0.4834 -0.6508 0.8554
H -3.0776 -3.6379 1.4463
C 4.7761 3.2189 -1.4601
H 4.9701 1.1036 -1.2815

Structure: O/N=C\Cc1nnc(SC[C@@H]2CCCSC2)o1

13
C3H4N4O2
C 0.1266 -1.2550 0.0639
O -0.2252 -3.3098 0.3248
N -0.0180 -1.8147 -1.1935
N -0.6155 2.3383 -0.3082
H 1.3923 0.4336 -0.0784
H -1.3904 0.6452 -1.0070
N -0.2275 -3.0413 -1.0383
C -0.6090 1.0668 -0.3897
H 0.3290 3.7355 0.4770
H 0.4046 0.3853 1.3627
C 0.3960 0.1850 0.2925
O 0.4381 2.7824 0.5001
N -0.0011 -2.1514 0.9940

Structure: O/N=C\Cc1nnon1

13
C3H4N4OS
H -1.5210 1.0272 0.5081
C -0.5363 0.8089 0.0921
N -1.4816 -1.8817 -2.1077
S -0.6063 -1.0484 -3.2369
O 2.0388 -0.0443 2.4744
H 2.8195 0.4822 2.6594
N 1.3836 0.7148 1.4996
H 0.0021 -0.8103 1.5565
N -1.4514 -1.2292 -0.9908
H -0.0648 1.7374 -0.2163
C -0.7153 -0.0769 -1.0989
N -0.1747 0.1769 -2.2743
C 0.3073 0.1434 1.1347

Structure: O/N=C/Cc1nnsn1

13
C3H4N4OS
H 0.2496 -0.7639 1.7215
H 3.7211 0.4564 0.6330
H 0.8300 -0.1959 -1.1328
N 2.1065 -0.1809 1.3041
C -1.1651 -0.0511 -0.4337
H 0.4482 1.3159 -0.3721
C 0.2905 0.2402 -0.2889
N -1.9144 0.6728 -1.3276
O 2.8267 0.4601 0.2855
S -3.3291 -0.9629 -0.2686
C 0.8745 -0.2728 0.9893
N -3.1447 0.2770 -1.3483
N -1.7939 -0.9949 0.2385

Structure: O/N=C\Cc1nnsn1

29
C7H13BFN3O4
C 1.6955 -1.3785 1.5420
N -1.0108 2.3003 -1.3170
C 1.5053 -0.0558 -0.3811
H 1.8007 -0.6037 2.3060
H -0.3143 0.4153 2.3320
H 2.5886 -1.8906 -0.3521
H -0.2359 0.5314 -2.3751
O -1.7333 -2.1218 -1.0357
C -0.8450 0.9567 1.5603
B -0.4659 -1.6540 -1.1161
O 0.3824 -2.1238 -2.0691
H 3.4303 -0.5542 0.4689
H -2.2169 -1.7190 -0.3100
H -1.8784 1.1062 -2.8985
H -2.6405 1.2074 -0.4916
C -1.5860 1.0992 -0.7068
H -0.0230 -2.8034 -2.6128
O -1.3333 2.3628 3.1671
H 1.9675 -2.3409 1.9656
H -1.7613 3.2193 3.2141
C 2.4635 -1.0159 0.2848
H -0.0551 2.4013 -0.9900
F 1.6472 1.2051 0.1959
N -0.8931 0.3695 0.3103
C 0.1115 -0.6268 -0.0354
C -1.1363 1.0693 -2.1146
N -1.4599 2.0516 1.7900
H 1.6648 0.0585 -1.4498
O 0.3316 -1.4656 1.1188

Structure: O/N=C/N([C@@H]1CN1)[C@]1(B(O)O)OCC[C@@H]1F